# Conformers (computed, gas phase, atoms numbered as in the SMILES, hydrogens last, machine-learned potential, ±0.1 kcal/mol)

## NCC/C=N\CC(N)=O

conformer	shape	relative energy (kcal/mol)
1	H10-N1-C2-C3 174°; N1-C2-C3-C4 -62°; C2-C3-C4-N5 178°; C4-N5-C6-C7 -178°; N5-C6-C7-N8 -2°	0.00
2	H10-N1-C2-C3 -172°; N1-C2-C3-C4 -64°; C2-C3-C4-N5 107°; C4-N5-C6-C7 -180°; N5-C6-C7-N8 2°	0.10
3	H10-N1-C2-C3 -175°; N1-C2-C3-C4 176°; C2-C3-C4-N5 98°; C4-N5-C6-C7 -174°; N5-C6-C7-N8 -3°	0.91
4	H10-N1-C2-C3 176°; N1-C2-C3-C4 -174°; C2-C3-C4-N5 -123°; C4-N5-C6-C7 -179°; N5-C6-C7-N8 1°	1.07
5	H10-N1-C2-C3 -72°; N1-C2-C3-C4 -63°; C2-C3-C4-N5 -115°; C4-N5-C6-C7 176°; N5-C6-C7-N8 3°	1.10

## COC(=O)c1cccc(SC)c1

conformer	shape	relative energy (kcal/mol)
1	C1-O2-C3-O4 0°; O2-C3-C5-C6 2°; C8-C9-S10-C11 -179°	0.00
2	C1-O2-C3-O4 0°; O2-C3-C5-C6 178°; C8-C9-S10-C11 179°	0.28
3	C1-O2-C3-O4 0°; O2-C3-C5-C6 2°; C8-C9-S10-C11 -2°	0.64
4	C1-O2-C3-O4 0°; O2-C3-C5-C6 180°; C8-C9-S10-C11 -56°	1.53
5	C1-O2-C3-O4 0°; O2-C3-C5-C6 1°; C8-C9-S10-C11 61°	1.71

## COC(=O)c1cc(SC)oc1Br

conformer	shape	relative energy (kcal/mol)
1	C1-O2-C3-O4 0°; O2-C3-C5-C6 1°; C6-C7-S8-C9 116°	0.00
2	C1-O2-C3-O4 0°; O2-C3-C5-C6 178°; C6-C7-S8-C9 114°	0.08
3	C1-O2-C3-O4 0°; O2-C3-C5-C6 180°; C6-C7-S8-C9 0°	1.02
4	C1-O2-C3-O4 0°; O2-C3-C5-C6 1°; C6-C7-S8-C9 1°	1.20

19
COC(=O)c1cc(SC)oc1Br conformer 1, 0.00 kcal/mol
C -3.566 -1.269 -1.052
O -2.236 -0.755 -0.920
C -1.531 -1.311 0.080
O -1.965 -2.164 0.812
C -0.182 -0.738 0.146
C 0.382 0.294 -0.675
C 1.654 0.485 -0.245
S 2.938 1.490 -0.821
C 3.131 2.597 0.597
O 1.923 -0.373 0.807
C 0.804 -1.083 1.023
Br 0.865 -2.297 2.409
H -4.132 -1.087 -0.143
H -4.001 -0.736 -1.889
H -3.538 -2.338 -1.247
H -0.107 0.819 -1.475
H 3.388 2.030 1.487
H 3.950 3.268 0.349
H 2.223 3.171 0.756

19
COC(=O)c1cc(SC)oc1Br conformer 2, 0.08 kcal/mol
C -1.516 -0.109 -3.783
O -0.731 0.269 -2.646
C -1.207 -0.175 -1.477
O -2.210 -0.836 -1.364
C -0.381 0.228 -0.331
C -0.701 -0.092 1.029
C 0.278 0.438 1.801
S 0.499 0.519 3.513
C 1.968 -0.522 3.688
O 1.206 1.077 0.997
C 0.790 0.927 -0.273
Br 1.891 1.670 -1.556
H -1.558 -1.192 -3.868
H -1.012 0.326 -4.637
H -2.526 0.281 -3.689
H -1.559 -0.648 1.362
H 2.223 -0.513 4.745
H 1.752 -1.538 3.372
H 2.794 -0.109 3.117

19
COC(=O)c1cc(SC)oc1Br conformer 3, 1.02 kcal/mol
C -0.102 3.955 0.227
O -0.329 2.694 -0.413
C 0.057 1.635 0.307
O 0.556 1.710 1.403
C -0.187 0.358 -0.374
C 0.146 -0.917 0.200
C -0.227 -1.848 -0.712
S -0.175 -3.581 -0.787
C 0.573 -3.868 0.822
O -0.767 -1.246 -1.818
C -0.733 0.088 -1.592
Br -1.417 1.131 -2.952
H 0.958 4.090 0.426
H -0.461 4.701 -0.472
H -0.650 4.006 1.164
H 0.597 -1.068 1.163
H 0.668 -4.945 0.922
H 1.558 -3.411 0.873
H -0.065 -3.486 1.614

19
COC(=O)c1cc(SC)oc1Br conformer 4, 1.20 kcal/mol
C -0.088 3.016 -1.905
O -0.072 1.783 -1.176
C 0.265 1.919 0.119
O 0.532 2.976 0.633
C 0.257 0.618 0.797
C -0.031 -0.671 0.226
C 0.085 -1.562 1.242
S -0.097 -3.282 1.396
C -0.491 -3.637 -0.321
O 0.426 -0.923 2.406
C 0.524 0.393 2.112
Br 0.973 1.505 3.509
H -0.798 3.707 -1.461
H -0.385 2.753 -2.914
H 0.900 3.469 -1.899
H -0.286 -0.870 -0.797
H -1.411 -3.138 -0.616
H -0.630 -4.713 -0.380
H 0.328 -3.342 -0.971